**Bond lengths and angles, computed (gas phase, atoms numbered as in the SMILES, hydrogens last)**

FC(F)CSc1ccncc1OCBr:

| bond | length (Å) |
| --- | --- |
| F1-C2 | 1.360 |
| C2-F3 | 1.355 |
| C2-C4 | 1.507 |
| C4-S5 | 1.806 |
| S5-C6 | 1.765 |
| C6:C7 | 1.390 |
| C7:C8 | 1.390 |
| C8:N9 | 1.331 |
| N9:C10 | 1.335 |
| C10:C11 | 1.393 |
| C11-O12 | 1.368 |
| O12-C13 | 1.383 |
| C13-Br14 | 1.958 |
| C11:C6 | 1.400 |

| angle | value (degrees) |
| --- | --- |
| F1-C2-F3 | 107.0 |
| F1-C2-C4 | 108.7 |
| F3-C2-C4 | 110.6 |
| C2-C4-S5 | 112.7 |
| C4-S5-C6 | 101.2 |
| S5-C6-C7 | 119.5 |
| S5-C6-C11 | 123.1 |
| C7-C6-C11 | 117.3 |
| C6-C7-C8 | 119.5 |
| C7-C8-N9 | 123.2 |
| C8-N9-C10 | 117.8 |
| N9-C10-C11 | 123.1 |
| C10-C11-O12 | 124.3 |
| C10-C11-C6 | 119.1 |

COc1ccc(/C=C/Cc2ccc(C)cc2)cc1:

| bond | length (Å) |
| --- | --- |
| C1-O2 | 1.413 |
| O2-C3 | 1.360 |
| C3:C4 | 1.389 |
| C4:C5 | 1.395 |
| C5:C6 | 1.392 |
| C6-C7 | 1.467 |
| C7=C8 | 1.337 |
| C8-C9 | 1.506 |
| C9-C10 | 1.502 |
| C10:C11 | 1.393 |
| C11:C12 | 1.390 |
| C12:C13 | 1.394 |
| C13-C14 | 1.503 |
| C13:C15 | 1.394 |
| C15:C16 | 1.390 |
| C6:C17 | 1.404 |
| C17:C18 | 1.380 |
| C18:C3 | 1.399 |
| C16:C10 | 1.393 |

| angle | value (degrees) |
| --- | --- |
| C1-O2-C3 | 116.7 |
| O2-C3-C4 | 124.7 |
| O2-C3-C18 | 115.8 |
| C4-C3-C18 | 119.6 |
| C3-C4-C5 | 119.3 |
| C4-C5-C6 | 122.1 |
| C5-C6-C7 | 119.0 |
| C5-C6-C17 | 117.4 |
| C7-C6-C17 | 123.5 |
| C6-C7-C8 | 126.5 |
| C7-C8-C9 | 125.2 |
| C8-C9-C10 | 114.6 |
| C9-C10-C11 | 120.9 |
| C9-C10-C16 | 120.9 |